**Enthalpies of isomers (calculated, isolated molecules, 298.15 K, from a machine-learned potential, ±0.5 kcal/mol)**

C6H9F3O2:

isomer,relative enthalpy (kcal/mol)
CC(C)(CC(=O)O)C(F)(F)F,0.0
C[C@H](CCC(F)(F)F)C(=O)O,0.9
C[C@H](CCC(=O)O)C(F)(F)F,1.0
CC(=O)OC[C@H](C)C(F)(F)F,9.5
COC(=O)C[C@H](C)C(F)(F)F,10.7
COC(=O)[C@H](C)CC(F)(F)F,11.8
C=C(C)C(O)(O)CC(F)(F)F,27.5
OC(O)(CC1CC1)C(F)(F)F,36.6

C6H7NO3:

isomer,relative enthalpy (kcal/mol)
N#CCCC(=O)CC(=O)O,0.0
CC(=O)O[C@H](C=O)CC#N,13.7
N#C[C@H](O)CC(=O)CC=O,27.3
C=C[C@H](O)C(=O)OCC#N,31.7
COCOC(=O)/C=C/C#N,33.1
C=C[C@H](OC#N)OC(C)=O,37.4
O=C1C=CC[C@H]([N+](=O)[O-])C1,73.6
C#CC[C@H](N=O)OC(C)=O,91.8